Geometry, calculated (gas phase, Å, at the energy minimum)

41
C14H22FN3O
C -0.88 -1.77 -0.09
H 0.47 -3.67 1.51
O -1.30 -0.88 2.11
H 2.43 -2.26 1.92
H -1.33 -1.09 3.05
H 2.38 -1.14 -0.12
H 1.47 3.17 0.23
H -3.02 -1.55 -0.24
H -1.05 3.28 -2.53
H -1.21 4.58 -1.22
C 0.32 -2.68 1.95
H 3.04 2.40 0.47
H 1.79 0.50 -2.34
H -3.00 0.88 -0.92
C 1.50 -1.80 1.58
H 1.41 -0.83 2.09
C -0.98 -2.09 1.42
C -2.17 0.43 -0.36
F -0.77 0.94 -2.18
H -1.07 2.88 0.51
H -2.14 -1.22 -1.72
C -1.02 2.61 -0.54
H -1.80 -2.81 1.55
H 0.52 -1.07 -1.54
C 1.96 2.24 0.51
C -0.90 1.14 -0.80
C 0.41 -1.00 -0.45
C -0.81 -3.09 -0.75
H 1.48 2.23 -2.16
H 1.70 2.00 1.54
N 1.63 1.11 -0.34
C 0.33 0.51 -0.10
H 0.13 0.60 0.97
C 2.00 1.37 -1.72
N 1.56 -1.68 0.13
N -0.82 -4.12 -1.27
C -2.13 -1.06 -0.64
C -1.10 3.54 -1.48
H 3.07 1.57 -1.76
H 0.25 -2.80 3.03
H -2.33 0.62 0.70

Structure: C=C[C@]1(F)CC[C@]2(C#N)[C@H](O)CCN[C@@H]2[C@H]1N(C)C